Reaction thermochemistry, computed (isolated molecules, 298.15 K, ±1 kcal/mol):

reaction: type; heat of reaction (kcal/mol)
- Cc1cccc(C(Cc2ccncc2)C(C)(C)C)c1 + O[N+](=O)[O-] ⇌ Cc1cc(C(Cc2ccncc2)C(C)(C)C)ccc1[N+](=O)[O-] + O: nitration of the aromatic ring with nitric acid; -29.0
- Cc1cccc(C(Cc2ccncc2)C(C)(C)C)c1 + ClCl ⇌ Cc1cc(C(Cc2ccncc2)C(C)(C)C)ccc1Cl + Cl: chlorination of the aromatic ring; -30.3
- Cc1cccc(C(Cc2ccncc2)C(C)(C)C)c1 + C ⇌ CC(C)(C)C + Cc1cccc(CCc2ccncc2)c1: exchange of groups with methane; 0.9
- Cc1cccc(C(Cc2ccncc2)C(C)(C)C)c1 + O[N+](=O)[O-] ⇌ Cc1ccc([N+](=O)[O-])c(C(Cc2ccncc2)C(C)(C)C)c1 + O: nitration of the aromatic ring with nitric acid; -28.1
- Cc1cccc(C(Cc2ccncc2)C(C)(C)C)c1 + C ⇌ CC + Cc1cccc(C(Cc2ccncc2)C(C)C)c1: exchange of groups with methane; 3.1
- Cc1cccc(C(Cc2ccncc2)C(C)(C)C)c1 + ClCl ⇌ Cc1cccc(C(Cc2ccncc2)C(C)(C)CCl)c1 + Cl: chlorination of a saturated carbon; -29.4
- Cc1cccc(C(Cc2ccncc2)C(C)(C)C)c1 + ClCl ⇌ Cc1ccc(Cl)c(C(Cc2ccncc2)C(C)(C)C)c1 + Cl: chlorination of the aromatic ring; -29.3
- Cc1cccc(C(Cc2ccncc2)C(C)(C)C)c1 + ClCl ⇌ CC(C)(C)C(Cc1ccncc1)c1cccc(CCl)c1 + Cl: chlorination of a saturated carbon; -27.9